Electron affinities of radicals, calculated (isolated molecules, 298.15 K, ±1.9 kJ/mol)

{"radical": "C=COCC(=C)C[O]", "anion": "C=COCC(=C)C[O-]", "electron_affinity_kj_per_mol": 216.5}
{"radical": "C=COCC(=C)[O]", "anion": "C=COCC(=C)[O-]", "electron_affinity_kj_per_mol": 199.4}
{"radical": "C=COCC(=C)[S]", "anion": "C=COCC(=C)[S-]", "electron_affinity_kj_per_mol": 231.7}
{"radical": "[CH2]S(=O)C(=C)COC=C", "anion": "C=COCC(=C)S([CH2-])=O", "electron_affinity_kj_per_mol": 203.6}